Tautomeric equilibria, calculated (isolated molecules, 298.15 K, ±1.6 kJ/mol)

tautomer A	tautomer B	ΔH (A to B) (kJ/mol)	ΔG (A to B) (kJ/mol)
NCC=NC[N+](=O)[O-]	NCC=NC=[N+]([O-])O	34	37
C=CC(=O)OC[N+](=O)[O-]	C=CC(=O)OC=[N+]([O-])O	68	66